Computed isomers of C10H12N2O2 (isolated molecules, 298.15 K, ±3 kJ/mol)

isomer	enthalpy above the lowest of these (kJ/mol)
CC(=O)NCC(=O)Cc1ccncc1	84
NC(=O)CNC(=O)Cc1ccccc1	0
NC(=O)CC(=O)Cc1ccc(N)cc1	37
COCC(=O)/N=C/c1ccc(N)cc1	181
COc1ccc(C/N=C/C(N)=O)cc1	155
NC(=O)CC(=O)NCc1ccccc1	4
Nc1ccc(CC(=O)NCC=O)cc1	80
NCC(=O)C(=O)Cc1ccc(N)cc1	136
CO/C=N/C(=O)Cc1ccc(N)cc1	137
CN(Cc1ccco1)C(=O)CCC#N	181
COc1ccc(CC(=O)/N=C\N)cc1	132
NCC(=O)/C=C(\O)c1ccc(N)cc1	97